## Computed conformers of O=C(CC(F)F)Oc1ccccc1 (gas phase, atoms numbered as in the SMILES, hydrogens last, from a machine-learned potential, ±0.4 kJ/mol)

| conformer | shape | energy above the lowest (kJ/mol) |
| --- | --- | --- |
| 1 | O1-C2-C3-C4 27°; C2-C3-C4-F5 -173°; O1-C2-O7-C8 0°; C2-O7-C8-C9 118° | 0.0 |
| 2 | O1-C2-C3-C4 134°; C2-C3-C4-F5 -59°; O1-C2-O7-C8 -2°; C2-O7-C8-C9 -70° | 2.0 |
| 3 | O1-C2-C3-C4 94°; C2-C3-C4-F5 62°; O1-C2-O7-C8 -5°; C2-O7-C8-C9 -67° | 10.3 |